**Conformers, computed (isolated molecules, atoms numbered as in the SMILES, hydrogens last, from a machine-learned potential, ±0.1 kcal/mol)**

CP(C)(=O)CCl:

conformer  shape              energy above the lowest (kcal/mol)
1          C1-P2-C5-Cl6 -56°  0.00
2          C1-P2-C5-Cl6 170°  2.38

C/N=C(/Br)COC(F)(F)F:

conformer  shape                                                 energy above the lowest (kcal/mol)
1          N2-C3-C5-O6 47°; C3-C5-O6-C7 86°; C5-O6-C7-F8 -176°   0.00
2          N2-C3-C5-O6 76°; C3-C5-O6-C7 -173°; C5-O6-C7-F8 -58°  0.83

C/N=C(\Br)COC(F)(F)F:

conformer  shape                                                   energy above the lowest (kcal/mol)
1          N2-C3-C5-O6 -1°; C3-C5-O6-C7 97°; C5-O6-C7-F8 -174°     0.00
2          N2-C3-C5-O6 -133°; C3-C5-O6-C7 80°; C5-O6-C7-F8 -60°    0.14
3          N2-C3-C5-O6 -124°; C3-C5-O6-C7 -174°; C5-O6-C7-F8 179°  0.31

CC[C@@]1(COc2cn[nH]n2)CCC[C@@]2(C)CNC[C@@H]21:

conformer  shape                                                                                                                                                                         energy above the lowest (kcal/mol)
1          C1-C2-C3-C4 -55°; C2-C3-C4-O5 -56°; C3-C4-O5-C6 -180°; C4-O5-C6-C7 178°; C2 on C3 equatorial; C4 on C3 axial; C15 on C14 axial; C16 on C14 equatorial; C18 on C19 equatorial  0.00
2          C1-C2-C3-C4 44°; C2-C3-C4-O5 52°; C3-C4-O5-C6 -179°; C4-O5-C6-C7 180°; C2 on C3 equatorial; C4 on C3 axial; C15 on C14 axial; C16 on C14 equatorial; C18 on C19 equatorial    0.08
3          C1-C2-C3-C4 44°; C2-C3-C4-O5 52°; C3-C4-O5-C6 -178°; C4-O5-C6-C7 179°; C2 on C3 equatorial; C4 on C3 axial; C15 on C14 axial; C16 on C14 equatorial; C18 on C19 equatorial    0.09
4          C1-C2-C3-C4 -66°; C2-C3-C4-O5 75°; C3-C4-O5-C6 -178°; C4-O5-C6-C7 178°; C2 on C3 equatorial; C4 on C3 axial; C15 on C14 axial; C16 on C14 equatorial; C18 on C19 equatorial   1.36
5          C1-C2-C3-C4 -69°; C2-C3-C4-O5 128°; C3-C4-O5-C6 177°; C4-O5-C6-C7 179°; C2 on C3 equatorial; C4 on C3 axial; C15 on C14 axial; C16 on C14 equatorial; C18 on C19 equatorial   1.83

CC[C@@]1(COc2cn[nH]n2)CCC[C@]2(C)CNC[C@H]21:

conformer  shape                                                                                                                                                                        energy above the lowest (kcal/mol)
1          C1-C2-C3-C4 72°; C2-C3-C4-O5 179°; C3-C4-O5-C6 176°; C4-O5-C6-C7 -178°; C2 on C3 axial; C4 on C3 equatorial; C15 on C14 axial; C16 on C14 equatorial; C18 on C19 equatorial  0.00
2          C1-C2-C3-C4 72°; C2-C3-C4-O5 178°; C3-C4-O5-C6 179°; C4-O5-C6-C7 179°; C2 on C3 axial; C4 on C3 equatorial; C15 on C14 axial; C16 on C14 equatorial; C18 on C19 equatorial   0.00
3          C1-C2-C3-C4 -88°; C2-C3-C4-O5 64°; C3-C4-O5-C6 -180°; C4-O5-C6-C7 179°; C2 on C3 axial; C4 on C3 equatorial; C15 on C14 axial; C16 on C14 equatorial; C18 on C19 equatorial  0.18
4          C1-C2-C3-C4 81°; C2-C3-C4-O5 -62°; C3-C4-O5-C6 -179°; C4-O5-C6-C7 177°; C2 on C3 axial; C4 on C3 equatorial; C15 on C14 axial; C16 on C14 equatorial; C18 on C19 equatorial  0.66
5          C1-C2-C3-C4 43°; C2-C3-C4-O5 -79°; C3-C4-O5-C6 179°; C4-O5-C6-C7 -177°                                                                                                       2.74

C=C[C@@]1(N(C)C)C[C@@H]2C[C@@H]([Si](C)(C)C)CC[C@@H]2S1:

conformer  shape                                                                                                                     energy above the lowest (kcal/mol)
1          C1-C2-C3-N4 137°; C2-C3-N4-C5 -61°; C9-C10-Si11-C12 69°; C7 on C8 axial; Si11 on C10 equatorial; S18 on C17 equatorial    0.00
2          C1-C2-C3-N4 -128°; C2-C3-N4-C5 -172°; C9-C10-Si11-C12 60°; C7 on C8 axial; Si11 on C10 equatorial; S18 on C17 equatorial  2.72
3          C1-C2-C3-N4 127°; C2-C3-N4-C5 64°; C9-C10-Si11-C12 61°; C7 on C8 axial; Si11 on C10 equatorial; S18 on C17 equatorial     2.96
4          C1-C2-C3-N4 -112°; C2-C3-N4-C5 67°; C9-C10-Si11-C12 62°; C7 on C8 axial; Si11 on C10 equatorial; S18 on C17 equatorial    3.05
5          C1-C2-C3-N4 20°; C2-C3-N4-C5 -166°; C9-C10-Si11-C12 64°; C7 on C8 axial; Si11 on C10 equatorial; S18 on C17 equatorial    3.47